Calculated bond dissociation enthalpies of CN(C)c1cc2ccc([N+](=O)[O-])cc2o1 (isolated molecules, 298.15 K, from a machine-learned potential, ±3 kJ/mol)

bond: radicals formed; bond dissociation enthalpy (kJ/mol)
C-N: [CH3] + C[N]c1cc2ccc([N+](=O)[O-])cc2o1; 270
C-N: CN(C)c1cc2cc[c]cc2o1 + O=[N+][O-]; 317
C-H: [CH2]N(C)c1cc2ccc([N+](=O)[O-])cc2o1 + [H]; 385
C-N: C[N]C + O=[N+]([O-])c1ccc2c[c]oc2c1; 453
C-H: CN(C)c1cc2[c]cc([N+](=O)[O-])cc2o1 + [H]; 478
C-H: CN(C)c1cc2c[c]c([N+](=O)[O-])cc2o1 + [H]; 484
C-H: CN(C)c1cc2ccc([N+](=O)[O-])[c]c2o1 + [H]; 492
C-H: CN(C)c1[c]c2ccc([N+](=O)[O-])cc2o1 + [H]; 506